**Binding of pairs of molecules, computed (isolated molecules, best geometry found, against the relaxed molecules far apart, machine-learned potential, ±0.4 kJ/mol)**

{"pair": "CCO with CC(C)=O", "energy_gained_on_contact_kj_per_mol": 27.9}